Computed electron affinities of radicals (isolated molecules, 298.15 K, ±2 kJ/mol):

{"radical": "CC1[N]CCC1P(C)C", "anion": "CC1[N-]CCC1P(C)C", "electron_affinity_kj_per_mol": 91}
{"radical": "CC1[N]CCC2CCOC21", "anion": "CC1[N-]CCC2CCOC21", "electron_affinity_kj_per_mol": 101}
{"radical": "CC1[N]CC2CCCC2N1", "anion": "CC1[N-]CC2CCCC2N1", "electron_affinity_kj_per_mol": 102}
{"radical": "CC1NC(CC[NH])C(COC(=O)O)CO1", "anion": "CC1NC(CC[NH-])C(COC(=O)O)CO1", "electron_affinity_kj_per_mol": 103}
{"radical": "CC1[N]C2CCCC2CN1", "anion": "CC1[N-]C2CCCC2CN1", "electron_affinity_kj_per_mol": 110}
{"radical": "CC1[N]CCC1C=O", "anion": "CC1[N-]CCC1C=O", "electron_affinity_kj_per_mol": 115}
{"radical": "CC1NCC[C]1C=O", "anion": "CC1NCC[C-]1C=O", "electron_affinity_kj_per_mol": 161}
{"radical": "CC1[N]CC([N+](=O)[O-])O1", "anion": "CC1[N-]CC([N+](=O)[O-])O1", "electron_affinity_kj_per_mol": 181}
{"radical": "CC1[N]C(CCN)C(COC(=O)O)CO1", "anion": "CC1[N-]C(CCN)C(COC(=O)O)CO1", "electron_affinity_kj_per_mol": 187}
{"radical": "CC1NC(CCN)C(COC([O])=O)CO1", "anion": "CC1NC(CCN)C(COC(=O)[O-])CO1", "electron_affinity_kj_per_mol": 384}